# Conformers, computed (isolated molecules, atoms numbered as in the SMILES, hydrogens last, from a machine-learned potential, ±0.4 kJ/mol)

## O=C(O)[C@@H](O)N[C@@H]1CO1

conformer: shape, relative energy (kJ/mol)
1: O1-C2-O3-H10 -172°; O1-C2-C4-O5 19°; C2-C4-O5-H12 -14°; C2-C4-N6-C7 160°; C4-N6-C7-C8 19°; hydrogen bond O3-H···N6 2.11 Å; hydrogen bond O5-H···O1 2.07 Å, 0.0
2: O1-C2-O3-H10 -177°; O1-C2-C4-O5 171°; C2-C4-O5-H12 158°; C2-C4-N6-C7 171°; C4-N6-C7-C8 134°; hydrogen bond O3-H···O5 1.87 Å; hydrogen bond O5-H···O9 2.04 Å, 0.9
3: O1-C2-O3-H10 -168°; O1-C2-C4-O5 24°; C2-C4-O5-H12 -18°; C2-C4-N6-C7 -69°; C4-N6-C7-C8 170°; hydrogen bond O3-H···N6 2.14 Å; hydrogen bond O5-H···O1 2.08 Å, 1.0
4: O1-C2-O3-H10 1°; O1-C2-C4-O5 -86°; C2-C4-O5-H12 83°; C2-C4-N6-C7 -167°; C4-N6-C7-C8 152°, 1.8
5: O1-C2-O3-H10 175°; O1-C2-C4-O5 -174°; C2-C4-O5-H12 130°; C2-C4-N6-C7 164°; C4-N6-C7-C8 146°; hydrogen bond O3-H···O5 1.91 Å; hydrogen bond O5-H···O9 2.24 Å, 4.9

## O=C(O)[C@@H](O)N[C@H]1CO1

1: O1-C2-O3-H10 -175°; O1-C2-C4-O5 11°; C2-C4-O5-H12 -9°; C2-C4-N6-C7 93°; C4-N6-C7-C8 -140°; hydrogen bond O3-H···O9 1.76 Å; hydrogen bond O5-H···O1 1.98 Å, 0.0
2: O1-C2-O3-H10 -172°; O1-C2-C4-O5 19°; C2-C4-O5-H12 -16°; C2-C4-N6-C7 162°; C4-N6-C7-C8 -153°; hydrogen bond O3-H···N6 2.11 Å; hydrogen bond O5-H···O1 2.09 Å, 6.4
3: O1-C2-O3-H10 -1°; O1-C2-C4-O5 -10°; C2-C4-O5-H12 30°; C2-C4-N6-C7 176°; C4-N6-C7-C8 -147°, 6.8
4: O1-C2-O3-H10 -1°; O1-C2-C4-O5 -37°; C2-C4-O5-H12 61°; C2-C4-N6-C7 -60°; C4-N6-C7-C8 -141°, 8.1
5: O1-C2-O3-H10 -172°; O1-C2-C4-O5 21°; C2-C4-O5-H12 -15°; C2-C4-N6-C7 166°; C4-N6-C7-C8 94°; hydrogen bond O3-H···N6 2.08 Å; hydrogen bond O5-H···O1 2.09 Å, 8.4

## O=C(O)[C@@H](S)NCCO

1: O1-C2-O3-H10 3°; O1-C2-C4-S5 -87°; C2-C4-S5-H12 52°; C2-C4-N6-C7 63°; C4-N6-C7-C8 168°; hydrogen bond O9-H···N6 2.28 Å, 0.0
2: O1-C2-O3-H10 -2°; O1-C2-C4-S5 104°; C2-C4-S5-H12 55°; C2-C4-N6-C7 58°; C4-N6-C7-C8 169°; hydrogen bond O9-H···N6 2.30 Å, 5.2
3: O1-C2-O3-H10 3°; O1-C2-C4-S5 -108°; C2-C4-S5-H12 79°; C2-C4-N6-C7 129°; C4-N6-C7-C8 84°; hydrogen bond N6-H···O1 2.19 Å, 5.7
4: O1-C2-O3-H10 -177°; O1-C2-C4-S5 28°; C2-C4-S5-H12 -21°; C2-C4-N6-C7 -79°; C4-N6-C7-C8 -98°; hydrogen bond O3-H···N6 1.93 Å, 7.2
5: O1-C2-O3-H10 -2°; O1-C2-C4-S5 86°; C2-C4-S5-H12 -44°; C2-C4-N6-C7 69°; C4-N6-C7-C8 -178°, 10.5

## O=C(O)[C@@H](S)NCCl

1: O1-C2-O3-H9 1°; O1-C2-C4-S5 -116°; C2-C4-S5-H11 69°; C2-C4-N6-C7 158°; C4-N6-C7-Cl8 -63°, 0.0
2: O1-C2-O3-H9 -1°; O1-C2-C4-S5 72°; C2-C4-S5-H11 -72°; C2-C4-N6-C7 158°; C4-N6-C7-Cl8 -64°, 9.9
3: O1-C2-O3-H9 180°; O1-C2-C4-S5 89°; C2-C4-S5-H11 -70°; C2-C4-N6-C7 76°; C4-N6-C7-Cl8 64°; hydrogen bond O3-H···N6 2.08 Å, 14.3
4: O1-C2-O3-H9 -1°; O1-C2-C4-S5 89°; C2-C4-S5-H11 -75°; C2-C4-N6-C7 173°; C4-N6-C7-Cl8 -78°, 18.9
5: O1-C2-O3-H9 -177°; O1-C2-C4-S5 32°; C2-C4-S5-H11 -24°; C2-C4-N6-C7 153°; C4-N6-C7-Cl8 -78°; hydrogen bond O3-H···N6 1.99 Å, 20.4

## O=C(O)[C@@H](S)NF

1: O1-C2-O3-H8 1°; O1-C2-C4-S5 -79°; C2-C4-S5-H10 45°; C2-C4-N6-F7 58°, 0.0
2: O1-C2-O3-H8 1°; O1-C2-C4-S5 104°; C2-C4-S5-H10 49°; C2-C4-N6-F7 51°, 5.7
3: O1-C2-O3-H8 2°; O1-C2-C4-S5 -80°; C2-C4-S5-H10 46°; C2-C4-N6-F7 -176°, 6.9
4: O1-C2-O3-H8 1°; O1-C2-C4-S5 -76°; C2-C4-S5-H10 55°; C2-C4-N6-F7 72°, 7.1
5: O1-C2-O3-H8 2°; O1-C2-C4-S5 -86°; C2-C4-S5-H10 -171°; C2-C4-N6-F7 -174°, 8.0

## O=C(O)[C@@H](S)NS

1: O1-C2-O3-H8 1°; O1-C2-C4-S5 -106°; C2-C4-S5-H10 -43°; C2-C4-N6-S7 74°; C4-N6-S7-H12 -66°, 0.0
2: O1-C2-O3-H8 1°; O1-C2-C4-S5 -101°; C2-C4-S5-H10 -179°; C2-C4-N6-S7 62°; C4-N6-S7-H12 112°, 4.9
3: O1-C2-O3-H8 -2°; O1-C2-C4-S5 -14°; C2-C4-S5-H10 30°; C2-C4-N6-S7 -62°; C4-N6-S7-H12 -60°, 6.0
4: O1-C2-O3-H8 -174°; O1-C2-C4-S5 24°; C2-C4-S5-H10 -6°; C2-C4-N6-S7 160°; C4-N6-S7-H12 62°, 6.1
5: O1-C2-O3-H8 2°; O1-C2-C4-S5 -110°; C2-C4-S5-H10 67°; C2-C4-N6-S7 156°; C4-N6-S7-H12 -68°, 8.9